Electron affinities of radicals, computed (isolated molecules, 298.15 K, ±2 kJ/mol)

{"radical": "C#CCS(=O)(=O)NCNC([CH2])=O", "anion": "C#CCS(=O)(=O)NCNC([CH2-])=O", "electron_affinity_kj_per_mol": 207}
{"radical": "C#C[CH]S(=O)(=O)NCNC(C)=O", "anion": "C#C[CH-]S(=O)(=O)NCNC(C)=O", "electron_affinity_kj_per_mol": 256}
{"radical": "C#CCS(=O)(=O)NC[N]C(C)=O", "anion": "C#CCS(=O)(=O)NC[N-]C(C)=O", "electron_affinity_kj_per_mol": 348}
{"radical": "C#CCS(=O)(=O)[N]CNC(C)=O", "anion": "C#CCS(=O)(=O)[N-]CNC(C)=O", "electron_affinity_kj_per_mol": 352}
{"radical": "[C]#CCS(=O)(=O)NCNC(C)=O", "anion": "[C-]#CCS(=O)(=O)NCNC(C)=O", "electron_affinity_kj_per_mol": 405}